Molecules relaxed and distorted, computed positions (bohr). Atoms in the order of the SMILES, hydrogens last

C=CC/C=C/N[C@@H](C=C)OC(F)(F)F:

Relaxed:
atom x y z
C1 6.371 -6.128 2.404
C2 4.152 -5.174 1.697
C3 2.546 -3.489 3.319
C4 2.168 -0.941 2.130
C5 -0.098 -0.037 1.504
N6 -0.559 2.369 0.500
C7 -2.597 2.655 -1.185
C8 -3.144 5.358 -1.818
C9 -2.358 7.317 -0.454
O10 -2.055 1.373 -3.616
C11 -3.781 -0.285 -4.382
F12 -4.106 -2.201 -2.749
F13 -3.072 -1.251 -6.572
F14 -6.074 0.763 -4.686
H15 7.464 -7.320 1.158
H16 7.142 -5.748 4.260
H17 3.427 -5.576 -0.176
H18 0.699 -4.364 3.614
H19 3.435 -3.298 5.173
H20 3.847 0.172 1.750
H21 -1.793 -1.137 1.835
H22 1.013 3.292 -0.065
H23 -4.255 1.731 -0.385
H24 -4.288 5.632 -3.491
H25 -1.248 7.060 1.241
H26 -2.838 9.222 -1.005

0.2135 hartree higher:
atom x y z
C1 6.488 -6.133 2.450
C2 4.211 -5.020 1.841
C3 2.569 -3.112 3.429
C4 2.155 -1.058 2.050
C5 -0.050 0.246 1.466
N6 -0.755 2.397 0.545
C7 -2.542 2.632 -1.209
C8 -3.109 5.505 -1.807
C9 -2.685 7.367 -0.374
O10 -2.177 1.515 -3.503
C11 -3.536 -0.435 -4.439
F12 -4.176 -2.122 -2.998
F13 -2.983 -1.466 -6.561
F14 -5.909 0.890 -4.664
H15 7.690 -7.164 1.049
H16 7.033 -5.667 4.089
H17 3.601 -5.430 -0.236
H18 0.555 -4.273 3.365
H19 3.312 -3.265 5.218
H20 3.728 0.181 1.748
H21 -2.005 -0.915 1.917
H22 0.937 3.251 0.053
H23 -4.563 1.614 -0.376
H24 -4.347 5.679 -3.545
H25 -1.021 6.918 1.273
H26 -2.953 9.120 -1.143

C=C[C@@H](S/C=C\[N+](=O)[O-])[N+](=O)[O-]:

Relaxed:
atom x y z
C1 2.533 -5.873 0.331
C2 0.938 -4.223 1.359
C3 1.250 -1.448 1.005
S4 -1.511 -0.230 -0.639
C5 -0.489 2.848 -1.069
C6 -1.753 4.707 -2.223
N7 -4.213 4.306 -3.289
O8 -5.246 6.111 -4.293
O9 -5.119 2.169 -3.122
N10 1.483 -0.126 3.532
O11 0.217 -0.902 5.281
O12 2.916 1.689 3.596
H13 2.268 -7.881 0.577
H14 4.135 -5.261 -0.780
H15 -0.662 -4.826 2.478
H16 2.968 -0.973 -0.010
H17 1.345 3.303 -0.287
H18 -1.062 6.606 -2.446

0.0988 hartree higher:
atom x y z
C1 2.533 -5.873 0.331
C2 1.417 -4.041 1.023
C3 1.250 -1.448 1.005
S4 -1.511 -0.230 -0.639
C5 -0.489 2.848 -1.069
C6 -1.753 4.707 -2.223
N7 -4.213 4.306 -3.289
O8 -5.246 6.111 -4.293
O9 -5.119 2.169 -3.122
N10 1.483 -0.126 3.532
O11 0.217 -0.902 5.281
O12 2.916 1.689 3.596
H13 2.268 -7.881 0.577
H14 4.135 -5.261 -0.780
H15 -0.662 -4.826 2.478
H16 2.968 -0.973 -0.010
H17 1.345 3.303 -0.287
H18 -1.062 6.606 -2.446

CC[C@@H]1COC(=O)[C@H]1[Si](C)(C)C:

Relaxed:
atom x y z
C1 -5.584 -0.329 -1.980
C2 -4.712 1.620 -0.054
C3 -2.177 0.949 1.149
C4 -1.407 2.848 3.196
O5 0.190 4.679 2.001
C6 1.096 3.765 -0.219
O7 2.549 4.951 -1.488
C8 0.042 1.170 -0.706
Si9 2.591 -1.331 -0.348
C10 1.084 -4.455 -0.997
C11 3.833 -1.238 2.953
C12 5.152 -0.681 -2.664
H13 -7.413 0.177 -2.774
H14 -4.257 -0.502 -3.544
H15 -5.765 -2.186 -1.103
H16 -6.128 1.779 1.441
H17 -4.565 3.483 -0.934
H18 -2.325 -0.937 1.979
H19 -0.340 1.961 4.719
H20 -3.014 3.855 3.992
H21 -0.552 1.095 -2.679
H22 -0.419 -4.884 0.347
H23 2.482 -5.966 -0.873
H24 0.273 -4.506 -2.892
H25 2.387 -1.744 4.334
H26 5.389 -2.574 3.168
H27 4.550 0.635 3.430
H28 6.677 -2.055 -2.473
H29 5.926 1.206 -2.383
H30 4.443 -0.783 -4.596

0.0202 hartree higher:
atom x y z
C1 -5.584 -0.329 -1.980
C2 -4.712 1.620 -0.054
C3 -2.177 0.949 1.149
C4 -1.407 2.848 3.196
O5 0.190 4.679 2.001
C6 1.096 3.765 -0.219
O7 2.549 4.951 -1.488
C8 -0.030 1.160 -0.943
Si9 2.591 -1.331 -0.348
C10 1.084 -4.455 -0.997
C11 3.833 -1.238 2.953
C12 5.152 -0.681 -2.664
H13 -7.413 0.177 -2.774
H14 -4.257 -0.502 -3.544
H15 -5.765 -2.186 -1.103
H16 -6.128 1.779 1.441
H17 -4.565 3.483 -0.934
H18 -2.325 -0.937 1.979
H19 -0.340 1.961 4.719
H20 -3.014 3.855 3.992
H21 -0.552 1.095 -2.679
H22 -0.419 -4.884 0.347
H23 2.482 -5.966 -0.873
H24 0.273 -4.506 -2.892
H25 2.387 -1.744 4.334
H26 5.389 -2.574 3.168
H27 4.550 0.635 3.430
H28 6.677 -2.055 -2.473
H29 5.926 1.206 -2.383
H30 4.443 -0.783 -4.596

NC(=O)[C@@H](C=O)/C=C/[C@@H]1CO1:

0.3716 hartree higher:
atom x y z
N1 0.093 3.561 2.931
C2 1.597 1.785 3.713
O3 3.253 1.909 5.407
C4 1.508 -0.683 2.604
C5 1.679 -3.230 4.212
O6 0.398 -4.504 3.958
C7 -0.652 -0.637 0.674
C8 -0.620 0.023 -1.913
C9 -2.243 -0.623 -3.460
C10 -2.005 -0.675 -6.209
O11 -2.641 1.538 -5.348
H12 -1.051 3.553 1.542
H13 0.028 5.445 4.316
H14 3.692 -0.578 1.263
H15 3.074 -2.561 5.860
H16 -2.189 -1.693 1.240
H17 1.677 0.443 -2.866
H18 -4.256 -1.731 -3.174
H19 0.008 -0.651 -6.826
H20 -3.257 -1.485 -7.427

Relaxed:
atom x y z
N1 0.038 3.598 3.205
C2 1.763 1.844 3.886
O3 3.256 2.131 5.607
C4 1.747 -0.622 2.353
C5 1.836 -2.797 4.232
O6 0.503 -4.636 4.063
C7 -0.349 -0.918 0.485
C8 -0.179 -0.225 -1.933
C9 -2.286 -0.472 -3.730
C10 -1.838 -0.573 -6.458
O11 -2.727 1.697 -5.306
H12 -1.008 3.380 1.642
H13 0.093 5.279 4.082
H14 3.581 -0.623 1.395
H15 3.209 -2.563 5.773
H16 -2.088 -1.746 1.184
H17 1.551 0.593 -2.672
H18 -3.996 -1.334 -3.001
H19 0.087 -0.492 -7.150
H20 -3.193 -1.524 -7.658

CS(=O)(=O)[C@@H]1N[C@@H]1S:

0.0198 hartree higher:
atom x y z
C1 -2.611 -2.523 0.509
S2 0.343 -2.037 -0.942
O3 2.295 -2.437 0.913
O4 0.391 -3.414 -3.266
C5 0.346 1.218 -1.696
N6 2.730 2.609 -1.376
C7 0.619 3.199 0.281
S8 0.633 2.771 3.626
H9 -2.706 -4.529 0.948
H10 -4.085 -2.020 -0.829
H11 -2.738 -1.157 2.558
H12 -0.686 1.587 -3.423
H13 3.976 1.474 -0.445
H14 -0.276 4.988 -0.143
H15 1.748 0.498 3.626

Relaxed:
atom x y z
C1 -2.611 -2.523 0.509
S2 0.343 -2.037 -0.942
O3 2.295 -2.437 0.913
O4 0.391 -3.414 -3.266
C5 0.346 1.218 -1.696
N6 2.730 2.609 -1.376
C7 0.619 3.199 0.281
S8 0.633 2.771 3.626
H9 -2.706 -4.529 0.948
H10 -4.085 -2.020 -0.829
H11 -2.717 -1.385 2.216
H12 -0.686 1.587 -3.423
H13 3.976 1.474 -0.445
H14 -0.276 4.988 -0.143
H15 1.748 0.498 3.626

CON1CCCO1:

0.2205 hartree higher:
atom x y z
C1 -1.714 -3.675 1.178
O2 -0.234 -2.065 1.329
N3 -1.393 0.310 1.384
C4 0.327 2.546 1.654
C5 2.108 2.125 -0.496
C6 0.763 1.051 -2.503
O7 -1.939 0.668 -1.280
H8 -3.733 -3.671 2.870
H9 -1.070 -5.532 1.587
H10 -3.467 -3.795 -0.303
H11 1.416 1.842 3.303
H12 -0.544 3.963 1.452
H13 3.948 0.925 0.024
H14 3.168 3.944 -0.709
H15 1.563 -0.922 -3.561
H16 0.459 2.263 -4.094

Relaxed:
atom x y z
C1 -2.103 -3.877 1.293
O2 -0.219 -1.973 1.335
N3 -1.455 0.414 1.018
C4 0.540 2.249 1.591
C5 2.348 2.135 -0.663
C6 0.645 1.083 -2.751
O7 -1.812 0.753 -1.605
H8 -3.448 -3.592 2.825
H9 -1.105 -5.655 1.540
H10 -3.093 -3.876 -0.512
H11 1.389 1.760 3.390
H12 -0.390 4.075 1.726
H13 3.917 0.865 -0.288
H14 3.095 3.992 -1.126
H15 1.322 -0.725 -3.454
H16 0.361 2.376 -4.320